Computed geometry and vibrations (isolated molecules, Å, at the energy minimum):

CC(=O)OCC(=O)NCO, C5H9NO4

Frequencies (harmonic, cm-1): 42, 46, 76, 105, 127, 139, 216, 269, 295, 367, 485, 496, 555, 590, 602, 618, 667, 800, 851, 883, 992, 1032, 1055, 1076, 1089, 1097, 1109, 1264, 1281, 1299, 1344, 1394, 1411, 1417, 1448, 1479, 1482, 1488, 1508, 1565, 1736, 1787, 3068, 3069, 3081, 3145, 3151, 3179, 3186, 3591, 3793
Zero-point energy: 400 kJ/mol
Entropy at 298.15 K (vibrations below 60 cm^-1 counted as 60): 434.7 J/(mol K)
Rotational constants (GHz): 2.674, 0.733, 0.635

19
CC(=O)OCC(=O)NCO C5H9NO4
O 1.8332 1.4524 1.0948
O -1.9569 -0.4681 -0.3287
H -2.4768 -1.2758 -2.6996
O 1.6879 -0.6611 3.0982
C 0.8367 0.8530 0.7179
C -0.2539 1.5727 -0.0598
H -0.3013 -0.8220 0.8624
C -1.7057 -0.5148 -2.7221
H -0.7859 -0.9271 -3.1324
C -1.4455 -0.0293 -1.3308
H -1.1637 1.6232 0.5376
N 0.6306 -0.4565 0.9803
O -0.5429 0.9648 -1.3267
H 0.1125 2.5667 -0.2864
H -2.0069 0.3158 -3.3555
H 2.0499 0.2279 3.0232
H 2.5712 -1.0739 1.2866
C 1.6071 -1.1531 1.7882
H 1.3104 -2.1948 1.8528

Nc1ccc(C[C@@H](N=O)C(F)(F)F)cc1, C9H9F3N2O

Frequencies (harmonic, cm-1): 27, 40, 50, 68, 70, 148, 177, 212, 274, 284, 326, 339, 376, 402, 416, 438, 488, 495, 554, 566, 578, 620, 652, 704, 737, 789, 830, 837, 844, 856, 920, 954, 972, 1010, 1034, 1046, 1097, 1146, 1165, 1201, 1204, 1217, 1242, 1296, 1309, 1311, 1338, 1353, 1363, 1398, 1475, 1488, 1562, 1594, 1635, 1659, 1677, 3061, 3090, 3115, 3163, 3170, 3182, 3186, 3570, 3673
Zero-point energy: 461 kJ/mol
Entropy at 298.15 K (vibrations below 60 cm^-1 counted as 60): 497.3 J/(mol K)
Rotational constants (GHz): 1.495, 0.282, 0.265

24
Nc1ccc(C[C@@H](N=O)C(F)(F)F)cc1 C9H9F3N2O
N 1.2136 -2.2748 -0.7407
N 0.9437 3.7005 1.8507
F 0.1079 -3.5135 -2.9360
C -0.0805 -1.8118 -1.3249
H 0.1135 -1.0356 -2.0654
F -1.8341 -2.6224 -2.6498
H 1.7959 3.6519 2.3834
H -0.6216 3.3501 -0.2641
O 2.1187 -1.5096 -0.9541
C 0.8648 1.2790 1.9611
H -0.9698 -2.0570 0.6095
C 0.3862 0.0681 1.4802
C -0.9504 -1.2970 -0.1715
H 0.9755 4.4461 1.1760
C 0.5152 2.4767 1.3363
C -0.8017 1.2146 -0.2466
H 0.6747 -0.8489 1.9782
C -0.4542 0.0139 0.3710
C -0.7151 -2.9974 -2.0195
H 1.5111 1.2981 2.8288
F -1.0380 -3.9726 -1.1706
H -1.4585 1.2019 -1.1079
H -1.9675 -1.1900 -0.5489
C -0.3293 2.4299 0.2247

CC(=O)CCSC(=O)Cc1cccs1, C10H12O2S2

Frequencies (harmonic, cm-1): 13, 21, 36, 51, 62, 93, 120, 151, 162, 229, 257, 288, 308, 377, 425, 475, 482, 508, 529, 574, 600, 617, 682, 703, 710, 743, 752, 770, 845, 845, 869, 915, 921, 945, 980, 1027, 1044, 1066, 1080, 1098, 1170, 1182, 1207, 1215, 1241, 1285, 1313, 1320, 1382, 1395, 1405, 1443, 1464, 1472, 1473, 1478, 1486, 1578, 1737, 1777, 3026, 3036, 3058, 3088, 3096, 3108, 3122, 3154, 3162, 3212, 3226, 3255
Zero-point energy: 526 kJ/mol
Entropy at 298.15 K (vibrations below 60 cm^-1 counted as 60): 521.3 J/(mol K)
Rotational constants (GHz): 0.770, 0.403, 0.318

26
CC(=O)CCSC(=O)Cc1cccs1 C10H12O2S2
C 1.0736 -0.9274 3.3897
H -2.3825 1.3321 -2.0476
C -1.0964 1.6535 0.3537
S -0.2838 2.0142 -1.1722
H 0.3732 2.9097 1.3041
H 0.9976 -1.6489 4.1882
H -0.7200 0.3141 3.7942
C -0.2932 2.0884 1.5696
H -1.8390 -0.9600 -2.7737
H -0.9986 2.4322 2.3243
H 1.6512 -2.4579 -2.6674
H 1.0417 -2.0128 -1.0558
H -0.0009 -2.9083 -2.1508
H -1.1061 1.4275 -3.2852
C 2.0796 -0.9286 2.4674
C 0.4745 0.9201 2.1105
C -1.1147 -0.4145 -2.1589
O -2.1498 1.0698 0.4376
H 2.9149 -1.6035 2.3922
S 1.9073 0.3510 1.3421
C 0.1500 0.1340 3.1810
O 0.9102 -0.1396 -3.3867
C -1.3533 1.0771 -2.2864
C 0.2645 -0.8313 -2.6307
C 0.7760 -2.1450 -2.1068
H -1.2762 -0.7457 -1.1325

CS(=O)(=O)N[C@@H](B(O)O)C(=O)O, C3H8BNO6S

Frequencies (harmonic, cm-1): 29, 59, 81, 104, 125, 186, 215, 234, 270, 308, 336, 374, 384, 425, 477, 516, 536, 547, 561, 608, 647, 668, 745, 750, 774, 867, 894, 955, 994, 998, 1026, 1093, 1163, 1180, 1191, 1219, 1346, 1361, 1369, 1382, 1419, 1448, 1468, 1470, 1481, 1778, 3003, 3073, 3175, 3197, 3558, 3716, 3755, 3858
Zero-point energy: 379 kJ/mol
Entropy at 298.15 K (vibrations below 60 cm^-1 counted as 60): 466.0 J/(mol K)
Rotational constants (GHz): 1.264, 0.599, 0.462

20
CS(=O)(=O)N[C@@H](B(O)O)C(=O)O C3H8BNO6S
O -1.2873 -0.5203 1.5425
O 2.3591 -1.3912 -1.0499
H -0.5628 -0.6154 -1.4038
C -0.5597 2.6307 1.0794
H 1.6086 0.5538 -0.2802
O -1.5505 -2.3662 0.3145
C 0.0037 -0.7411 -0.4714
H -1.2490 1.9543 1.5724
H 2.9722 -2.0922 -1.2821
H -1.9571 -0.9947 2.0534
H -1.0338 3.5837 0.8590
H -0.1128 -3.3247 -0.6360
B 1.1051 -1.8519 -0.8110
S -0.1002 1.9372 -0.4701
O 0.9120 2.7747 -1.0300
N 0.6200 0.5101 -0.0704
H 0.3390 2.7774 1.6702
O -1.3001 1.6335 -1.1871
O 0.8070 -3.1628 -0.8882
C -1.0136 -1.2949 0.4888